Calculated isomers of C9H9BN2O3 (gas phase, 298.15 K, from a machine-learned potential, ±0.2 kcal/mol):

| isomer | enthalpy above the lowest of these (kcal/mol) |
| --- | --- |
| C#Cc1cccc(N)c1/C(=N/O)B(O)O | 0.9 |
| C#Cc1cccc(N)c1/C(=N\O)B(O)O | 0.0 |